## Bonds broken and formed (computed, isolated molecules, 298.15 K, bond dissociation enthalpies in kJ/mol, ±2 kJ/mol)

CC(C)(C)COC(=O)C(N)C(N)=O + [H][H] → N + CC(C)(C)COC(=O)CC(N)=O; broken N-C in CC(C)(C)COC(=O)C(N)C(N)=O 332.4, H-H in [H][H] 435.4; formed N-H in N 448.6, C-H in CC(C)(C)COC(=O)CC(N)=O 388.6; ΔH 767.8 - 837.2 = -69.4 kJ/mol